Geometry (calculated, isolated molecules, Å, at the energy minimum):

**O=C1C[C@@H]([C@@H]2CO2)CO1, C6H8O3**

17
C6H8O3
H 2.0433 -0.7836 1.3663
H -1.3202 -1.8535 0.4184
O 1.8426 -0.1348 -0.5788
O -2.3283 -0.0559 -0.0183
C 0.2712 1.2579 0.4639
C 1.3244 -0.8517 0.5500
O 1.5834 1.8878 -1.4999
H -0.6078 1.7972 0.1233
H 1.2142 -1.8926 0.2546
C -1.1379 -0.8179 0.1466
C -1.5690 -0.3948 -1.1857
H -2.0392 -1.1172 -1.8391
H 0.7389 1.8377 1.2598
H -0.2065 -0.2497 1.9680
C -0.0021 -0.1721 0.9010
C 1.2818 1.1010 -0.6530
H -1.0889 0.4420 -1.6770

Rotational constants (GHz): 2.873, 1.381, 1.175

**O=C1C[C@@H]([C@H]2CO2)CO1, C6H8O3**

17
C6H8O3
H -0.4930 1.4737 -1.4804
H 2.1541 -1.0863 -0.1931
O -0.8848 -0.9142 -2.7032
C -0.1944 -0.6337 -1.7696
C 0.2933 0.7365 -1.3406
C 1.1111 -0.9527 0.0916
C -0.4185 0.8249 1.0468
O 0.2826 -1.5681 -0.9091
H -2.3948 0.1511 1.7482
H 1.1325 1.0080 -1.9816
H 0.9283 -1.4526 1.0386
C 0.7222 0.5227 0.1072
H -1.3192 -1.1909 1.1048
H -0.7341 1.8638 1.0427
C -1.4033 -0.1731 1.4628
O -0.3558 0.2495 2.3471
H 1.5736 1.1414 0.3878

Rotational constants (GHz): 3.304, 1.205, 1.188

**O=C1C[C@@H](CCO)CO1, C6H10O3**

19
C6H10O3
H -0.5357 -0.8229 -2.4265
H -0.8745 0.9632 -0.6739
C 0.5325 1.5924 0.8129
C -0.4171 1.7652 1.9789
H 0.6916 2.5398 0.3072
H -0.1899 -1.0367 1.5112
C 0.1995 -1.3135 -1.7809
C 0.8528 -0.2941 -0.8754
O -1.2120 0.6726 2.0662
O -0.5032 2.6869 2.7363
C -0.8479 -0.2923 1.0610
H -1.7550 -0.7799 0.7258
H -0.8247 -2.9576 -1.5248
H 0.9560 -1.7783 -2.4177
C -0.1236 0.5031 -0.0256
H 1.4909 1.2514 1.2133
H 1.5682 -0.8054 -0.2259
H 1.4232 0.3965 -1.5008
O -0.4310 -2.2907 -0.9613

Rotational constants (GHz): 4.492, 0.878, 0.762